**Electron affinities of radicals (calculated, isolated molecules, 298.15 K, ±2 kJ/mol)**

{"radical": "COP(=O)(CC(=O)[CH]SC)OC", "anion": "COP(=O)(CC(=O)[CH-]SC)OC", "electron_affinity_kj_per_mol": 208.0}
{"radical": "O=C1C[C](c2ccccc2)C(=O)N1", "anion": "O=C1C[C-](c2ccccc2)C(=O)N1", "electron_affinity_kj_per_mol": 225.4}
{"radical": "O=C1[CH]C(c2ccccc2)C(=O)N1", "anion": "O=C1[CH-]C(c2ccccc2)C(=O)N1", "electron_affinity_kj_per_mol": 226.4}
{"radical": "COP(=O)([CH]C(=O)CSC)OC", "anion": "COP(=O)([CH-]C(=O)CSC)OC", "electron_affinity_kj_per_mol": 291.6}